# Tautomers (computed, gas phase, 298.15 K, ±0.3 to 0.7 kcal/mol)

| tautomer A | tautomer B | ΔH (A to B) (kcal/mol) | ΔG (A to B) (kcal/mol) | B at equilibrium (%) |
| --- | --- | --- | --- | --- |
| CC(O)=NC(CO)C(O)=NCc1ccccc1 | CC(=O)NC(CO)C(=O)NCc1ccccc1 | -29.8 | -30.9 | >99 |
| CC(O)=NC(CO)=C(O)NCc1ccccc1 | CC(=O)NC(CO)C(=O)NCc1ccccc1 | -32.8 | -34.0 | >99 |
| CC(=O)NC(CO)=C(O)NCc1ccccc1 | CC(=O)NC(CO)C(=O)NCc1ccccc1 | -22.1 | -22.8 | >99 |
| C=C(O)NC(CO)=C(O)NCc1ccccc1 | CC(=O)NC(CO)C(=O)NCc1ccccc1 | -51.4 | -51.0 | >99 |
| C=C(O)C(=O)C(O)OCO | CC(=O)C(O)C(=O)OCO | -22.4 | -23.0 | >99 |
| CC(O)C(=O)C(=O)OCO | CC(=O)C(O)C(=O)OCO | -5.9 | -6.2 | >99 |
| C=C(O)C(O)C(=O)OCO | CC(=O)C(O)C(=O)OCO | -11.2 | -12.1 | >99 |
| C=C(O)C(O)=C(O)OCO | CC(=O)C(O)C(=O)OCO | -31.9 | -32.6 | >99 |
| CN(C)COC1=CC=CC(=O)C1 | CN(C)COc1cccc(O)c1 | -14.0 | -13.3 | >99 |
| C=CN=C(O)NC | C=CNC(=O)NC | -15.8 | -16.1 | >99 |
| C=CNC(O)=NC | C=CNC(=O)NC | -16.9 | -16.9 | >99 |
| CC=NC(O)=NC | C=CNC(=O)NC | -14.8 | -14.4 | >99 |
| CC=NC(=O)NC | C=CNC(=O)NC | 2.0 | 2.5 | 1 |